# Bonds broken and formed (computed, gas phase, 298.15 K, bond dissociation enthalpies in kcal/mol, machine-learned potential, ±0.5 kcal/mol)

CS(=O)(=O)C1CC(C=O)CO1 + F → O=CF + CS(=O)(=O)C1CCCO1: ΔH -1.4 kcal/mol
  broken: C-C in CS(=O)(=O)C1CC(C=O)CO1 81.7, F-H in F 136.3
  formed: C-F in O=CF 120.5, C-H in CS(=O)(=O)C1CCCO1 98.9